Geometry, calculated (isolated molecules, Å, at the energy minimum)

**C[C@H]1C[C@@H]1/C=C\c1ccc(N)cc1, C12H15N**

28
C[C@H]1C[C@@H]1/C=C\c1ccc(N)cc1 C12H15N
C 2.89 1.58 1.26
C 1.89 2.36 0.45
C 2.13 2.59 -1.01
C 1.04 1.63 -0.58
C -0.37 2.02 -0.78
C -1.44 1.22 -0.71
C -1.47 -0.20 -0.35
C -2.42 -1.05 -0.93
C -2.48 -2.40 -0.62
C -1.60 -2.95 0.30
N -1.70 -4.30 0.67
C -0.67 -2.12 0.92
C -0.61 -0.77 0.60
H 2.42 1.12 2.13
H 3.33 0.79 0.66
H 3.70 2.23 1.61
H 1.38 3.16 0.97
H 1.82 3.53 -1.45
H 3.02 2.16 -1.44
H 1.26 0.58 -0.69
H -0.54 3.06 -1.03
H -2.40 1.65 -0.96
H -3.11 -0.64 -1.66
H -3.23 -3.03 -1.10
H -0.84 -4.70 1.01
H -2.11 -4.88 -0.04
H -0.00 -2.52 1.67
H 0.11 -0.14 1.11

Rotational constants (GHz): 1.643, 0.397, 0.334

**C[C@H]1C[C@H]1/C=C/c1ccc([N+](=O)[O-])cc1, C12H13NO2**

28
C[C@H]1C[C@H]1/C=C/c1ccc([N+](=O)[O-])cc1 C12H13NO2
C 0.72 3.04 2.44
C -0.01 2.00 3.26
C -1.48 1.80 3.09
C -0.52 0.71 2.64
C -0.35 0.44 1.21
C -0.11 -0.79 0.72
C 0.06 -1.13 -0.70
C 0.16 -0.18 -1.71
C 0.30 -0.55 -3.04
C 0.34 -1.90 -3.35
N 0.49 -2.31 -4.75
O 0.54 -3.50 -4.99
O 0.56 -1.42 -5.59
C 0.25 -2.88 -2.37
C 0.11 -2.49 -1.05
H 0.72 4.00 2.96
H 1.75 2.75 2.26
H 0.24 3.19 1.47
H 0.37 1.88 4.26
H -1.97 2.36 2.31
H -2.09 1.59 3.96
H -0.46 -0.16 3.27
H -0.44 1.28 0.53
H -0.05 -1.62 1.41
H 0.15 0.88 -1.47
H 0.39 0.18 -3.83
H 0.29 -3.92 -2.65
H 0.03 -3.24 -0.28

Rotational constants (GHz): 2.046, 0.203, 0.190